Bonds broken and formed, calculated (gas phase, 298.15 K, bond dissociation enthalpies in kcal/mol, machine-learned potential, ±0.5 kcal/mol)

Brc1cc(C2CC2)n[nH]1 + N -> Nc1cc(C2CC2)n[nH]1 + Br
Broken: C-Br in Brc1cc(C2CC2)n[nH]1 86.0, N-H in N 107.2
Formed: C-N in Nc1cc(C2CC2)n[nH]1 108.4, Br-H in Br 87.2
ΔH = 193.2 - 195.6 = -2.4 kcal/mol